Computed heats of reaction (gas phase, 298.15 K, from a machine-learned potential, ±1 kcal/mol):

| reaction | ΔH (kcal/mol) | Gibbs energy of reaction (kcal/mol) |
| --- | --- | --- |
| methyl formate (COC=O) + Cc1cccc(S(=O)(=O)NCF)c1 ⇌ COC(=O)c1cccc(S(=O)(=O)NCF)c1 + methane (C) | -8.9 | -5.8 |
| COC(=O)c1ccc([N+](=O)[O-])c(S(=O)(=O)NCF)c1 + water (O) ⇌ COC(=O)c1cccc(S(=O)(=O)NCF)c1 + nitric acid (O[N+](=O)[O-]) | 24.0 | 22.1 |
| COC(=O)c1cc(S(=O)(=O)NCN(C)C)ccc1[N+](=O)[O-] + water (O) ⇌ COC(=O)c1cccc(S(=O)(=O)NCN(C)C)c1 + nitric acid (O[N+](=O)[O-]) | 22.1 | 20.6 |
| COC(=O)c1cc(S(=O)(=O)NCN(C)C)ccc1Cl + hydrogen chloride (Cl) ⇌ COC(=O)c1cccc(S(=O)(=O)NCN(C)C)c1 + chlorine (ClCl) | 24.7 | 24.0 |